Interaction energies, computed (isolated molecules, molecules kept rigid in the shapes that they have in contact, zero with the same shapes far apart, from a machine-learned potential, ±0.004 eV)

C=CCN=C=N and acetone, CC(C)=O, H···O:

distance (Å): interaction energy (eV)
1.70: -0.149
1.90: -0.278
2.10: -0.308
2.30: -0.293
2.50: -0.260
2.80: -0.206
3.10: -0.158
3.60: -0.101
4.10: -0.065
5.10: -0.028
6.10: -0.014
8.10: -0.005

OCC=S and uracil, O=c1cc[nH]c(=O)[nH]1, O···H:

1.45: -0.160
1.65: -0.420
1.85: -0.476
2.05: -0.446
2.25: -0.387
2.55: -0.296
2.85: -0.221
3.35: -0.137
3.85: -0.089
4.85: -0.043
5.85: -0.024
7.85: -0.010